**Heats of reaction, computed (gas phase, 298.15 K, ±0.04 eV)**

reaction	type	reaction enthalpy (eV)	ΔG (eV)
CC(C)c1cc2ccc(-c3ccccc3)cc2o1 + ClCl (chlorine) = CC(C)(Cl)c1cc2ccc(-c3ccccc3)cc2o1 + Cl (hydrogen chloride)	chlorination of a saturated carbon	-1.317	-1.270
CC(C)c1cc2ccc(-c3ccccc3)cc2o1 + O[N+](=O)[O-] (nitric acid) = CC(C)c1cc2ccc(-c3ccc([N+](=O)[O-])cc3)cc2o1 + O (water)	nitration of the aromatic ring with nitric acid	-1.348	-1.279
CC(C)c1cc2ccc(-c3ccccc3)cc2o1 + ClCl (chlorine) = CC(C)c1cc2cc(Cl)c(-c3ccccc3)cc2o1 + Cl (hydrogen chloride)	chlorination of the aromatic ring	-1.174	-1.153
CC(C)c1cc2ccc(-c3ccccc3)cc2o1 + C (methane) = CCC (propane) + Cc1cc2ccc(-c3ccccc3)cc2o1	exchange of groups with methane	0.179	0.083
CC(C)c1cc2ccc(-c3ccccc3)cc2o1 + ClCl (chlorine) = CC(C)c1cc2ccc(-c3ccccc3Cl)cc2o1 + Cl (hydrogen chloride)	chlorination of the aromatic ring	-1.200	-1.171
CC(C)c1cc2ccc(-c3ccccc3)cc2o1 + O[N+](=O)[O-] (nitric acid) = CC(C)c1cc2cc([N+](=O)[O-])c(-c3ccccc3)cc2o1 + O (water)	nitration of the aromatic ring with nitric acid	-1.146	-1.085
CC(C)c1cc2ccc(-c3ccccc3)cc2o1 + ClCl (chlorine) = CC(CCl)c1cc2ccc(-c3ccccc3)cc2o1 + Cl (hydrogen chloride)	chlorination of a saturated carbon	-1.210	-1.189